Computed electron affinities of radicals (isolated molecules, 298.15 K, machine-learned potential, ±0.6 kcal/mol)

radical: anion; electron affinity (kcal/mol)
C[CH]C(=O)OCC(C)(C)C: C[CH-]C(=O)OCC(C)(C)C; 36.3
O=S(=O)([N]c1nc[nH]n1)c1ccoc1: O=S(=O)([N-]c1nc[nH]n1)c1ccoc1; 76.7
O=S(=O)(NC1=N[N]C=N1)c1ccoc1: O=S(=O)(Nc1nc[n-]n1)c1ccoc1; 80.5